Calculated positions (nm), a relaxed molecule. Atoms in the order of the SMILES, hydrogens last

18
C8H6O4
O -0.3248 0.1232 0.0984
C -0.2258 0.0953 0.0329
C -0.1970 0.1637 -0.0949
C -0.0885 0.1324 -0.1668
C 0.0058 0.0283 -0.1214
O 0.1021 -0.0034 -0.1889
C -0.0209 -0.0391 0.0085
C 0.0802 -0.1401 0.0518
C 0.2118 -0.0742 0.0854
O 0.2273 0.0430 0.1064
O 0.3112 -0.1644 0.0924
C -0.1303 -0.0073 0.0792
H -0.2683 0.2388 -0.1260
H -0.0645 0.1802 -0.2607
H 0.0982 -0.2136 -0.0266
H 0.0459 -0.1934 0.1406
H 0.3909 -0.1153 0.1159
H -0.1535 -0.0540 0.1740

Bonds of each atom but hydrogen, with their lengths:
O1: C2 0.1219
C2: O1 0.1219, C3 0.1478, C12 0.1476
C3: C2 0.1478, C4 0.1339, H13 0.1081
C4: C3 0.1339, C5 0.1476, H14 0.1081
C5: C4 0.1476, O6 0.1218, C7 0.1488
O6: C5 0.1218
C7: C5 0.1488, C8 0.1493, C12 0.1341
C8: C7 0.1493, C9 0.1510, H15 0.1090, H16 0.1091
C9: C8 0.1510, O10 0.1201, O11 0.1344
O10: C9 0.1201
O11: C9 0.1344, H17 0.0965
C12: C2 0.1476, C7 0.1341, H18 0.1082

Double bonds: O1=C2, C3=C4, C5=O6, C7=C12, C9=O10

SMILES: O=C1C=CC(=O)C(CC(=O)O)=C1